**Geometry, calculated (isolated molecules, Å, at the energy minimum)**

35
C10H16N8O
H 0.4202 1.4999 2.4259
H -1.0055 0.5479 2.8558
C -0.5130 4.4264 -2.6123
N 0.9279 3.6621 -0.8995
C -0.6414 1.3617 2.2319
C -0.4066 2.1798 -0.1028
N 1.7065 -1.6150 -0.0846
H 2.8711 0.1034 -1.5410
N 2.2909 -0.5242 -2.0702
H 1.4137 -0.4124 1.5664
H -0.4785 -0.3204 -0.8190
H 2.6171 -0.6933 -3.0066
C -0.9039 1.0647 0.7557
C 1.2002 -0.3771 0.4962
H -2.6874 -1.4913 -0.4593
H -0.8205 -1.5039 1.9575
H 1.2959 -2.7626 1.5786
H -3.0203 -0.7601 1.1122
C -0.3121 -0.2733 0.2645
H 1.7238 0.4864 0.0985
H -0.6313 -2.8943 -0.5919
N -1.0972 2.6981 -1.1001
N -0.2368 3.6099 -1.5713
H 1.4426 -3.6721 0.0584
H -1.1556 2.2729 2.5335
H -1.9795 1.0312 0.5846
N -0.7393 5.1312 -3.5007
C 1.8942 -1.6974 -1.4532
C -2.4867 -1.5658 0.6115
H -2.8854 -2.5130 0.9687
N -0.3916 -2.7560 0.3844
N 0.8262 2.7666 0.0235
C 1.0466 -2.7738 0.5166
C -0.9931 -1.5155 0.8754
O 1.7090 -2.7206 -2.0874

Structure: C[C@H]1NCN(C(N)=O)C[C@@H]1[C@@H](C)c1nnn(C#N)n1

61
C18H38FN3Si
H 4.1329 -1.8929 3.7804
H -2.9771 -0.0724 2.2477
H -2.3629 1.8308 -0.5879
H -1.2158 5.6836 -2.3474
H 4.2160 -1.0404 2.4054
H 2.5348 -2.6322 -1.4436
H 0.8453 1.5095 -2.4147
H 3.5772 -3.2533 0.7086
H 0.2572 -3.4283 -2.0225
H 2.1241 -4.1023 1.1979
H 1.4353 1.4026 -0.7575
Si -0.5952 -0.6898 2.1515
H -0.3002 1.5807 3.0769
C -1.3003 3.0420 -3.1333
H 1.4983 -0.6285 -1.0142
C -1.5415 0.3055 -1.8473
C 2.0672 -3.4107 -0.8342
C 2.4921 -3.2465 0.6194
H 0.2154 -1.2954 4.4730
H -2.7860 -1.6734 1.5439
H -3.1681 2.1724 -3.4977
H 1.9417 -0.9949 3.1812
H 2.0066 -2.7507 3.2675
H -0.7655 2.2264 -3.6208
C -2.3703 -0.6632 1.5580
H -1.2973 0.2614 -2.9230
H 1.1933 1.0509 2.3081
H -0.1686 1.5904 1.3122
C -2.6306 2.5352 -2.6188
H -3.5578 0.9631 -1.5320
H -1.0633 -2.3758 3.9241
H -2.0005 -0.6543 -1.6140
N -0.0983 2.7877 -1.0368
C 0.1053 1.0470 2.2148
C 0.3931 -1.9397 1.1113
H 0.3943 3.2618 -0.2963
H -1.0961 -2.0863 -0.4414
H -1.8568 4.7664 -0.9709
C -0.9629 4.9855 -1.5532
H -2.4751 -0.2329 0.5658
H 0.5394 3.9730 -2.6878
C -0.3714 3.7118 -2.1279
H 2.4326 -4.3630 -1.2219
H 0.0337 -2.8860 1.5509
C 0.4565 -0.8528 -1.2397
H 0.1040 -4.1806 -0.4406
H 0.4382 -1.1536 -2.3008
C 0.5316 1.5247 -1.3560
H -3.2073 3.3740 -2.2270
C -0.0057 -2.0363 -0.3844
C -2.5659 1.4169 -1.5710
F -1.5558 3.9738 -4.1438
H -0.2402 5.4663 -0.8931
C 0.5511 -3.3368 -0.9738
H -1.4564 -0.7468 4.4591
N -0.3167 0.3725 -1.0460
C 2.3825 -1.8828 2.7193
H 2.3547 -1.1062 0.7515
N 3.8440 -1.8899 2.8116
C -0.7180 -1.3398 3.9143
C 1.9289 -1.9777 1.2666

Structure: C[C@H]1NCN(C[C@H]2CCC[C@H](CN)[C@H]2[Si](C)(C)C)CCC[C@H]1F

61
C18H38FN3Si
H -1.8229 2.4206 1.2797
H 2.4936 2.0087 3.3534
H 2.6874 0.5708 -1.7933
H 2.5248 0.7468 -4.1818
N 2.0692 -1.6754 -3.1256
N 1.0654 -0.6679 -1.2401
H -0.3449 -2.8143 -5.2674
C 0.7685 -0.7679 0.1811
H 1.2084 -1.9790 3.8775
H -0.3594 1.0444 0.3125
H 1.2223 1.6474 -4.9370
C -0.4968 -0.0102 0.5777
Si 0.6661 0.3572 3.2586
H 1.3935 -3.1048 -5.3624
H 2.3142 -1.4336 2.6191
H 1.6251 -0.4270 0.7797
H -3.3771 -1.0128 1.9289
H 0.6185 -1.8251 0.4217
F -0.4558 -0.1654 -5.2184
H 2.1510 1.6005 1.6769
H 1.0973 2.7138 2.5447
C 1.4405 0.8558 -4.2174
C 1.7863 -1.1242 3.5201
C 1.6055 0.6383 -1.6227
C 1.6891 1.8033 2.6440
C 0.9305 1.2814 -2.8394
N -3.1455 2.9047 2.7919
H 1.3424 -2.6946 -1.3925
C -1.9936 2.1425 2.3198
H -2.2947 0.4215 3.5223
C 0.5663 -2.9025 -4.6779
H 2.5341 -0.8937 4.2818
H -0.9392 -1.1684 2.3094
C 1.8711 -1.7791 -1.6944
C 0.8654 -0.4122 -4.8149
H -3.9612 2.7015 2.2309
H -0.1488 1.1286 -2.7670
H 1.4172 -0.6514 -5.7291
H -4.1872 0.5384 1.9178
H 2.6730 -2.4188 -3.4457
H 0.4612 -3.7535 -4.0049
C -2.9994 0.1271 0.1535
H 0.8056 0.9683 5.6415
H 1.0948 2.3586 -2.7573
C -2.0910 0.6175 2.4638
H -3.8237 -0.3338 -0.3934
H 2.8708 -1.7967 -1.2291
H -0.5971 -0.0566 5.3589
C -0.0197 0.7762 4.9528
H -2.9677 1.1735 -0.1626
C -3.2528 0.0386 1.6531
H -3.3757 2.6376 3.7410
H 1.4604 1.3110 -0.7758
H -1.7727 -1.6270 0.0036
H 0.0109 -1.4508 -3.1955
C -1.6888 -0.5545 -0.2127
H -1.1234 2.4994 2.8717
H -0.6601 1.6581 4.9512
C 0.8280 -1.6261 -3.8969
C -0.7691 -0.1006 2.0950
H -1.4900 -0.4641 -1.2805

Structure: C[C@H]1NCN(C[C@H]2CCC[C@H](CN)[C@@H]2[Si](C)(C)C)CCC[C@@H]1F

43
C14H22N6O
C 1.8206 -0.6885 -0.9742
H 0.3724 3.7627 -3.3147
C 0.8277 -2.3366 2.0461
H 2.4405 -0.6420 -1.8720
C 0.7818 0.0448 4.8014
H 2.5120 -0.7885 -0.1351
N -1.7819 2.4257 -2.5608
C -1.4211 0.2485 -0.7987
C -2.8003 2.0483 -1.5948
H -2.6804 2.5773 -0.6380
H -1.9067 3.3887 -2.8498
N 1.4426 -0.5565 5.7863
H -0.1684 0.2040 -2.5576
C 1.0682 0.6337 -0.8166
C -0.4410 2.2485 -2.0146
O 1.2976 -3.4219 1.7661
H 2.4298 -2.3089 6.2430
H 1.5847 2.6383 -2.7190
H -0.2407 -0.6960 1.5771
N 1.7265 -2.3952 4.3092
C -1.4677 -1.2711 -0.6487
C 0.9654 -1.9503 -1.0690
C 0.5555 2.7177 -3.0611
H -1.3451 0.7135 0.1941
N 0.0761 -1.5832 1.2229
C -0.2424 -2.0142 -0.1288
C -0.2284 0.7773 -1.6241
H 0.4384 2.1246 -3.9676
N -2.7350 0.6362 -1.3119
H -3.7809 2.2909 -2.0004
H 1.7575 1.4380 -1.0742
H -1.6904 -1.6915 -1.6341
H 1.6014 -2.8121 -0.8689
C 1.0497 -1.6940 3.4063
C 1.8870 -1.7743 5.4751
H 0.8263 0.7947 0.2375
H -2.3222 -1.5033 -0.0107
H 0.3968 1.0368 4.9965
H -0.5233 -3.0670 -0.0524
N 0.5519 -0.4685 3.5954
H 0.5832 -2.0713 -2.0852
H -2.9055 0.1358 -2.1780
H -0.3119 2.8487 -1.0957

Structure: C[C@H]1NCN[C@H]2C[C@H](NC(=O)c3ncncn3)CCC[C@H]12

27
C7H17N2P
H -3.3248 1.8472 -0.0690
H -1.3287 0.0526 -2.9881
H 3.1628 -2.0907 0.7100
C -1.9902 0.2395 -2.1444
H 1.1664 -0.3366 -1.8112
C 0.6032 -0.9949 -1.1280
H -0.6941 -0.7822 0.5598
P -1.1245 1.1938 -0.8304
H -2.3869 -0.7094 -1.7786
H 1.4534 -1.1357 1.9831
N 1.4622 -1.9835 -0.4865
H 1.6287 1.1499 0.1982
H 1.3146 1.6239 2.6233
H 1.8732 -2.5885 -1.1862
C -0.0653 -0.1303 -0.0584
H -2.2233 1.7131 1.2984
C -2.5248 1.2464 0.3637
C 0.4890 1.2902 1.9975
H -0.0586 2.1656 1.6517
C 1.0322 0.4850 0.8328
N 1.9588 -0.5246 1.3494
H 3.1206 -0.6576 -0.3369
H -2.8201 0.8484 -2.5026
C 2.5115 -1.3282 0.2863
H -0.1830 0.6837 2.6087
H -0.1428 -1.5241 -1.7173
H -2.9096 0.2471 0.5747

Structure: C[C@H]1NCNC[C@@H]1P(C)C

22
C7H12N2O
H 0.0726 -3.2461 0.8563
H 0.7218 0.6729 1.3397
H -1.0236 -2.3842 -0.2566
C -0.0520 0.5301 0.5792
H -0.1966 -0.3615 -1.3643
N 0.8868 -1.6291 -0.1550
N -2.2661 1.8012 -1.8073
C -1.1825 -0.2825 1.2041
C 1.8002 0.3868 -1.1611
H 2.2293 -0.2551 -1.9274
H -1.0333 2.4088 1.0188
C -0.5509 1.9205 0.1710
H -2.0031 -0.3833 0.4805
C 0.5623 -0.2673 -0.5797
C -0.2250 -2.2708 0.4841
H -1.5706 0.2108 2.0945
H 1.6763 -1.6085 0.4811
O -0.7354 -1.5605 1.6053
H 1.5728 1.3512 -1.6123
C -1.5135 1.8694 -0.9321
H 0.2795 2.5548 -0.1355
H 2.5511 0.5423 -0.3834

Structure: C[C@H]1NCOC[C@@H]1CC#N